**Computed bond strengths (gas phase, 298.15 K, some bonds left out, ±0.5 kcal/mol)**

NC1CCCC([N+](=O)[O-])N1

bond: radicals formed; bond dissociation enthalpy (kcal/mol)
C-N: [NH2] + O=[N+]([O-])C1CCC[CH]N1; 84.9
N-H: [NH]C1CCCC([N+](=O)[O-])N1 + [H]; 102.8
C-H: N[C]1CCCC([N+](=O)[O-])N1 + [H]; 92.8
C-H: NC1[CH]CCC([N+](=O)[O-])N1 + [H]; 100.9
C-H: NC1C[CH]CC([N+](=O)[O-])N1 + [H]; 99.5
N-H: NC1CCCC([N+](=O)[O-])[N]1 + [H]; 99.9
C-N: NC1CCC[CH]N1 + O=[N+][O-]; 59.4

NC1CCCC(c2ccccc2)N1

C-N: [NH2] + [CH]1CCCC(c2ccccc2)N1; 83.2
C-C: NC1CCC[CH]N1 + [c]1ccccc1; 96.4
N-H: [NH]C1CCCC(c2ccccc2)N1 + [H]; 101.8
C-H: N[C]1CCCC(c2ccccc2)N1 + [H]; 91.4
C-H: NC1[CH]CCC(c2ccccc2)N1 + [H]; 100.7
C-H: NC1C[CH]CC(c2ccccc2)N1 + [H]; 98.9
C-H: NC1CC[CH]C(c2ccccc2)N1 + [H]; 100.9
C-H: NC1CCC[C](c2ccccc2)N1 + [H]; 82.4
C-H: NC1CCCC(c2[c]cccc2)N1 + [H]; 112.6
C-H: NC1CCCC(c2c[c]ccc2)N1 + [H]; 112.3
C-H: NC1CCCC(c2cc[c]cc2)N1 + [H]; 115.0
N-H: NC1CCCC(c2ccccc2)[N]1 + [H]; 95.3

NC1CCCCN1

C-N: [NH2] + [CH]1CCCCN1; 83.1
N-H: [NH]C1CCCCN1 + [H]; 101.6
C-H: N[C]1CCCCN1 + [H]; 90.8
C-H: NC1[CH]CCCN1 + [H]; 100.9
C-H: NC1C[CH]CCN1 + [H]; 98.9
C-H: NC1CC[CH]CN1 + [H]; 100.2
C-H: NC1CCC[CH]N1 + [H]; 91.8
N-H: NC1CCCC[N]1 + [H]; 94.8

NCC1CCCC(Br)N1

C-N: [NH2] + [CH2]C1CCCC(Br)N1; 88.3
C-C: [CH2]N + BrC1CCC[CH]N1; 79.7
C-Br: NCC1CCC[CH]N1 + [Br]; 70.9
N-H: [NH]CC1CCCC(Br)N1 + [H]; 100.5
C-H: N[CH]C1CCCC(Br)N1 + [H]; 93.6
C-H: NC[C]1CCCC(Br)N1 + [H]; 91.8
C-H: NCC1[CH]CCC(Br)N1 + [H]; 100.5
C-H: NCC1C[CH]CC(Br)N1 + [H]; 99.8
C-H: NCC1CCC[C](Br)N1 + [H]; 96.8
N-H: NCC1CCCC(Br)[N]1 + [H]; 101.3